Computed deprotonation enthalpies (gas phase, 298.15 K, from a machine-learned potential, ±1.8 kJ/mol)

**OCCC(O)CF**

ion formed    atom  deprotonation enthalpy (kJ/mol)
[O-]C(CF)CCO  O     1492
[O-]CCC(O)CF  O     1495

**NC(=O)c1ccc(O)s1**

ion formed            atom  deprotonation enthalpy (kJ/mol)
NC(=O)c1ccc([O-])s1   O     1355
[NH-]C(=O)c1ccc(O)s1  N     1471

**C=CCC(O)CCl**

ion formed      atom  deprotonation enthalpy (kJ/mol)
C=CCC([O-])CCl  O     1514